Conformers (calculated, isolated molecules, atoms numbered as in the SMILES, hydrogens last, ±0.1 kcal/mol)

NNC1(C(=O)N[C@H]2C[C@H]3CSCN[C@@H]3[C@H](/C=N\O)C2)CCCCC1:

conformer,shape,relative energy (kcal/mol)
1,H25-N1-N2-C3 -86°; N1-N2-C3-C4 56°; N2-C3-C4-O5 37°; C3-C4-N6-C7 177°; C4-N6-C7-C8 79°,0.00
2,H25-N1-N2-C3 -160°; N1-N2-C3-C4 74°; N2-C3-C4-O5 -157°; C3-C4-N6-C7 -178°; C4-N6-C7-C8 76°,0.41
3,H25-N1-N2-C3 163°; N1-N2-C3-C4 -74°; N2-C3-C4-O5 -149°; C3-C4-N6-C7 174°; C4-N6-C7-C8 80°,1.63
4,H25-N1-N2-C3 -156°; N1-N2-C3-C4 -57°; N2-C3-C4-O5 -34°; C3-C4-N6-C7 177°; C4-N6-C7-C8 170°,2.48
5,H25-N1-N2-C3 -81°; N1-N2-C3-C4 174°; N2-C3-C4-O5 155°; C3-C4-N6-C7 -178°; C4-N6-C7-C8 115°,4.33

NS(=O)(=O)C#Cc1cccnn1:

conformer,shape,relative energy (kcal/mol)
1,H13-N1-S2-O3 179°,0.00
2,H13-N1-S2-O3 135°,0.92

CNc1nsc2c1NCC2:

conformer,shape,relative energy (kcal/mol)
1,C1-N2-C3-N4 -12°,0.00
2,C1-N2-C3-N4 -14°,1.12
3,C1-N2-C3-N4 -128°,1.43

FCC(=S)S:

conformer,shape,relative energy (kcal/mol)
1,F1-C2-C3-S4 180°; C2-C3-S5-H8 180°,0.00
2,F1-C2-C3-S4 -180°; C2-C3-S5-H8 -1°,0.14

O=C1N[C@H](Cc2ccccc2)[C@@H]1CO:

conformer,shape,relative energy (kcal/mol)
1,N3-C4-C5-C6 64°; C4-C5-C6-C7 80°; C4-C12-C13-O14 -65°; C12-C13-O14-H27 -65°,0.00
2,N3-C4-C5-C6 -177°; C4-C5-C6-C7 114°; C4-C12-C13-O14 -58°; C12-C13-O14-H27 -68°,0.39
3,N3-C4-C5-C6 66°; C4-C5-C6-C7 81°; C4-C12-C13-O14 -166°; C12-C13-O14-H27 52°,0.41
4,N3-C4-C5-C6 67°; C4-C5-C6-C7 -96°; C4-C12-C13-O14 73°; C12-C13-O14-H27 175°,1.20

OB(O)c1ccc(-c2ccco2)o1:

conformer,shape,relative energy (kcal/mol)
1,H14-O1-B2-O3 0°; O1-B2-O3-H15 180°; O1-B2-C4-C5 0°; C6-C7-C8-C9 -180°,0.00
2,H14-O1-B2-O3 -180°; O1-B2-O3-H15 0°; O1-B2-C4-C5 -179°; C6-C7-C8-C9 -2°,1.20
3,H14-O1-B2-O3 -180°; O1-B2-O3-H15 -180°; O1-B2-C4-C5 0°; C6-C7-C8-C9 -179°,2.24